Conformers, computed (gas phase, atoms numbered as in the SMILES, hydrogens last, machine-learned potential, ±0.4 kJ/mol)

**C[Si](C)(C)CN[C@@]1(C#N)CCN(C#N)[C@]2(C(F)F)S[C@@H](O)C[C@@H]21**

conformer	shape	relative energy (kJ/mol)
1	C1-Si2-C5-N6 -68°; Si2-C5-N6-C7 171°; C5-N6-C7-C8 171°; N12-C15-C16-F17 -178°; S19-C20-O21-H42 58°	0.0
2	C1-Si2-C5-N6 -172°; Si2-C5-N6-C7 172°; C5-N6-C7-C8 -55°; N12-C15-C16-F17 -70°; S19-C20-O21-H42 -39°	2.5
3	C1-Si2-C5-N6 54°; Si2-C5-N6-C7 176°; C5-N6-C7-C8 -60°; N12-C15-C16-F17 -58°; S19-C20-O21-H42 -62°	7.5
4	C1-Si2-C5-N6 172°; Si2-C5-N6-C7 -172°; C5-N6-C7-C8 59°; N12-C15-C16-F17 53°; S19-C20-O21-H42 -46°	8.7
5	C1-Si2-C5-N6 66°; Si2-C5-N6-C7 -173°; C5-N6-C7-C8 64°; N12-C15-C16-F17 61°; S19-C20-O21-H42 -74°	9.9

**C[Si](C)(C)CN[C@@H]1[C@@H](C(=O)O)CC[C@]2(S)NCO[C@@H]12**

conformer	shape	relative energy (kJ/mol)
1	C1-Si2-C5-N6 70°; Si2-C5-N6-C7 -179°; C5-N6-C7-C8 -162°; C7-C8-C9-O10 12°; C8-C9-O11-H34 -179°; N6 on C7 equatorial; C9 on C8 equatorial; S15 on C14 axial; N16 on C14 equatorial; O18 on C19 equatorial	0.0
2	C1-Si2-C5-N6 -66°; Si2-C5-N6-C7 78°; C5-N6-C7-C8 -162°; C7-C8-C9-O10 52°; C8-C9-O11-H34 -179°; N6 on C7 equatorial; C9 on C8 equatorial; S15 on C14 axial; N16 on C14 equatorial; O18 on C19 equatorial	6.9
3	C1-Si2-C5-N6 -72°; Si2-C5-N6-C7 69°; C5-N6-C7-C8 -168°; C7-C8-C9-O10 54°; C8-C9-O11-H34 -179°; N6 on C7 equatorial; C9 on C8 equatorial; S15 on C14 axial; N16 on C14 equatorial; O18 on C19 equatorial	7.6
4	C1-Si2-C5-N6 -68°; Si2-C5-N6-C7 178°; C5-N6-C7-C8 -161°; C7-C8-C9-O10 53°; C8-C9-O11-H34 -179°; N6 on C7 equatorial; C9 on C8 equatorial; S15 on C14 axial; N16 on C14 equatorial; O18 on C19 equatorial	7.7
5	C1-Si2-C5-N6 172°; Si2-C5-N6-C7 176°; C5-N6-C7-C8 -162°; C7-C8-C9-O10 58°; C8-C9-O11-H34 -179°; N6 on C7 equatorial; C9 on C8 equatorial; S15 on C14 axial; N16 on C14 equatorial; O18 on C19 equatorial	8.6

**C[Si](C)(C)CNc1[nH]nnc1N**

conformer	shape	relative energy (kJ/mol)
1	C1-Si2-C5-N6 -176°; Si2-C5-N6-C7 173°; C5-N6-C7-N8 29°; N10-C11-N12-H26 -45°	0.0
2	C1-Si2-C5-N6 52°; Si2-C5-N6-C7 -173°; C5-N6-C7-N8 -35°; N10-C11-N12-H26 47°	0.0
3	C1-Si2-C5-N6 -73°; Si2-C5-N6-C7 61°; C5-N6-C7-N8 54°; N10-C11-N12-H26 -42°	1.7
4	C1-Si2-C5-N6 -65°; Si2-C5-N6-C7 172°; C5-N6-C7-N8 98°; N10-C11-N12-H26 143°	9.0

**C[Si](C)(C)CNc1cccc(Cl)c1**

conformer	shape	relative energy (kJ/mol)
1	C1-Si2-C5-N6 55°; Si2-C5-N6-C7 -180°; C5-N6-C7-C8 168°	0.0
2	C1-Si2-C5-N6 55°; Si2-C5-N6-C7 -176°; C5-N6-C7-C8 -16°	0.5
3	C1-Si2-C5-N6 54°; Si2-C5-N6-C7 75°; C5-N6-C7-C8 -160°	5.6
4	C1-Si2-C5-N6 180°; Si2-C5-N6-C7 -98°; C5-N6-C7-C8 -166°	5.8
5	C1-Si2-C5-N6 -66°; Si2-C5-N6-C7 76°; C5-N6-C7-C8 23°	6.8

**C[Si](C)(C)CNc1ccccc1N**

conformer	shape	relative energy (kJ/mol)
1	C1-Si2-C5-N6 -65°; Si2-C5-N6-C7 -179°; C5-N6-C7-C8 -10°; C11-C12-N13-H30 -12°	0.0
2	C1-Si2-C5-N6 -66°; Si2-C5-N6-C7 171°; C5-N6-C7-C8 104°; C11-C12-N13-H30 153°	6.0
3	C1-Si2-C5-N6 -57°; Si2-C5-N6-C7 92°; C5-N6-C7-C8 -8°; C11-C12-N13-H30 -13°	6.1
4	C1-Si2-C5-N6 -66°; Si2-C5-N6-C7 78°; C5-N6-C7-C8 19°; C11-C12-N13-H30 6°	7.2

**C[Si](C)(C)COC(=O)[C@@H]1C[C@@H](N)S[C@@H]1NC(=O)c1cnc(F)o1**

conformer	shape	relative energy (kJ/mol)
1	C1-Si2-C5-O6 62°; Si2-C5-O6-C7 92°; C5-O6-C7-O8 -4°; O6-C7-C9-C10 -174°; C10-C11-N12-H39 -77°	0.0
2	C1-Si2-C5-O6 65°; Si2-C5-O6-C7 98°; C5-O6-C7-O8 2°; O6-C7-C9-C10 -139°; C10-C11-N12-H39 -177°; hydrogen bond N15-H···O8 2.20 Å	0.8
3	C1-Si2-C5-O6 62°; Si2-C5-O6-C7 167°; C5-O6-C7-O8 8°; O6-C7-C9-C10 -148°; C10-C11-N12-H39 -77°	3.5
4	C1-Si2-C5-O6 138°; Si2-C5-O6-C7 62°; C5-O6-C7-O8 -7°; O6-C7-C9-C10 -172°; C10-C11-N12-H39 64°	4.9
5	C1-Si2-C5-O6 62°; Si2-C5-O6-C7 96°; C5-O6-C7-O8 -4°; O6-C7-C9-C10 49°; C10-C11-N12-H39 -178°	9.6